Distorted molecules, calculated forces (meV/Å, ±9) and positions (Å). Atoms in the order of the SMILES, hydrogens last

CS(=O)(=O)[C@@H]1N[C@@H]1C(F)F:

Energy above the relaxed shape: 952 meV

{"atoms": ["C", "S", "O", "O", "C", "N", "C", "C", "F", "F", "H", "H", "H", "H", "H", "H", "H"],
 "forces": [[-1688.0, -982.0, 3813.0], [7727.0, 6284.0, 1147.0], [-1771.0, -494.0, -1273.0], [-5641.0, -5439.0, -105.0], [1759.0, 561.0, -2155.0], [-344.0, -129.0, 2388.0], [-1271.0, 201.0, -650.0], [243.0, -1826.0, -1287.0], [494.0, 315.0, 260.0], [-1017.0, 561.0, 101.0], [1107.0, 981.0, 19.0], [1002.0, 13.0, -960.0], [-812.0, -478.0, -2313.0], [-248.0, 349.0, 650.0], [650.0, -265.0, -1163.0], [-464.0, 33.0, 1010.0], [276.0, 316.0, 517.0]],
 "positions": [[-1.933, 0.863, -0.217], [-1.3, -0.646, 0.502], [-0.591, -0.322, 1.756], [-2.172, -1.652, 0.35], [0.031, -1.041, -0.578], [1.262, -1.654, -0.088], [1.424, -0.319, -0.61], [1.7, 0.907, 0.262], [1.244, 1.981, -0.434], [3.069, 0.968, 0.409], [-1.229, 1.635, -0.209], [-2.799, 1.089, 0.49], [-2.315, 0.627, -1.138], [-0.257, -1.467, -1.554], [1.141, -1.578, 0.96], [1.918, -0.277, -1.611], [1.18, 0.837, 1.202]]}

COc1ccc([C@@H]2N[C@@H]2CN)cc1:

Energy above the relaxed shape: 7143 meV

{"atoms": ["C", "O", "C", "C", "C", "C", "C", "N", "C", "C", "N", "C", "C", "H", "H", "H", "H", "H", "H", "H", "H", "H", "H", "H", "H", "H", "H"],
 "forces": [[10004.0, 7901.0, -7414.0], [-33.0, -546.0, -775.0], [-1002.0, -1047.0, -102.0], [-6092.0, 6228.0, -1125.0], [-174.0, -10421.0, -3050.0], [4011.0, 6292.0, 2820.0], [-5584.0, -6032.0, 2127.0], [-894.0, 2518.0, 1418.0], [16092.0, 1741.0, -6247.0], [-8412.0, -2480.0, 5829.0], [-1317.0, 6592.0, 944.0], [-742.0, 1198.0, -652.0], [2715.0, -10589.0, -1114.0], [-2527.0, 2139.0, -938.0], [-1322.0, 543.0, 1575.0], [-5876.0, -10065.0, 7240.0], [951.0, -866.0, -57.0], [3.0, 2181.0, 317.0], [3051.0, 1758.0, 200.0], [385.0, -432.0, 245.0], [-3613.0, 162.0, -1472.0], [-1996.0, -81.0, -1155.0], [367.0, 113.0, -833.0], [315.0, -1638.0, -579.0], [1373.0, -3731.0, 424.0], [213.0, 327.0, 286.0], [103.0, 8235.0, 2092.0]],
 "positions": [[-3.386, 1.796, -2.226], [-2.322, 2.408, -1.377], [-1.211, 1.668, -1.103], [-1.066, 0.264, -1.438], [-0.016, -0.348, -1.044], [0.969, 0.018, -0.314], [2.202, -0.666, 0.033], [2.105, -2.208, -0.193], [1.827, -1.744, 1.254], [0.752, -1.97, 1.913], [0.601, -1.019, 2.964], [0.832, 1.383, 0.078], [-0.26, 2.282, -0.334], [-3.903, 2.651, -2.347], [-2.861, 1.433, -3.2], [-3.716, 1.161, -1.723], [-1.984, -0.083, -1.916], [0.016, -1.498, -1.329], [3.106, -0.269, 0.18], [3.059, -2.504, -0.275], [2.975, -1.825, 1.897], [-0.026, -2.011, 1.22], [0.706, -2.928, 2.484], [-0.219, -0.964, 3.586], [0.394, 0.08, 2.595], [1.636, 1.808, 0.65], [-0.197, 3.18, -0.113]]}

CC(C)[C@@H]1C[C@@H]1/C=C/C1CC1:

Energy above the relaxed shape: 10742 meV

{"atoms": ["C", "C", "C", "C", "C", "C", "C", "C", "C", "C", "C", "H", "H", "H", "H", "H", "H", "H", "H", "H", "H", "H", "H", "H", "H", "H", "H", "H", "H"],
 "forces": [[9910.0, 3661.0, -5528.0], [7868.0, -7254.0, 1185.0], [-8762.0, 7726.0, -2641.0], [3216.0, 4205.0, -2400.0], [-12779.0, 5031.0, -14820.0], [1213.0, -3351.0, 7894.0], [1480.0, -6251.0, -3436.0], [3343.0, -3755.0, 1206.0], [-520.0, 2984.0, -1504.0], [688.0, 1483.0, -1560.0], [-6448.0, 705.0, 3743.0], [-5345.0, -1195.0, 9132.0], [-3222.0, -1785.0, -3879.0], [-918.0, 784.0, 1040.0], [-799.0, -376.0, -228.0], [8.0, -2143.0, 878.0], [1279.0, -921.0, -628.0], [82.0, 79.0, 1561.0], [767.0, -292.0, 490.0], [4319.0, 508.0, 20648.0], [3525.0, -3558.0, -6108.0], [450.0, 1159.0, -4001.0], [-3509.0, 3936.0, -957.0], [-2171.0, 2180.0, 239.0], [-18.0, -904.0, 805.0], [22.0, 84.0, 577.0], [254.0, -1665.0, 613.0], [-297.0, 2436.0, 326.0], [6363.0, -3515.0, -2645.0]],
 "positions": [[-1.715, -2.951, -0.007], [-1.44, -1.301, -0.298], [-2.656, -0.83, -0.465], [-0.6, -1.41, -1.526], [1.192, -1.419, -1.481], [0.169, -0.004, -1.897], [0.228, 1.289, -0.709], [1.067, 1.363, 0.268], [1.126, 2.301, 1.354], [1.553, 2.02, 2.738], [2.46, 2.837, 1.755], [-2.088, -2.947, 0.816], [-1.948, -3.298, -0.891], [-0.686, -3.453, -0.033], [-0.806, -0.842, 0.493], [-2.641, 0.358, -0.724], [-3.377, -1.092, -1.26], [-3.391, -0.932, 0.3], [-1.168, -1.76, -2.41], [1.3, -1.372, -0.673], [1.52, -1.788, -2.269], [0.415, 0.351, -2.788], [-0.399, 1.868, -1.182], [1.906, 0.46, 0.285], [0.46, 3.166, 1.13], [1.03, 2.563, 3.489], [1.911, 1.064, 2.909], [2.563, 3.815, 2.038], [3.275, 2.512, 1.426]]}

[O-]/[O+]=C/F:

Energy above the relaxed shape: 1017 meV

{"atoms": ["O", "O", "C", "F", "H"],
 "forces": [[-959.0, 733.0, 280.0], [5746.0, -2295.0, -404.0], [-4059.0, 1246.0, 56.0], [-345.0, -62.0, -97.0], [-382.0, 379.0, 166.0]],
 "positions": [[-0.741, 1.453, 0.757], [-1.061, 0.383, 0.05], [0.224, -0.324, -0.159], [0.196, -1.431, -0.836], [1.168, 0.037, 0.223]]}

OB(O)C(=S)C[C@@H]1CO1:

Energy above the relaxed shape: 6235 meV

{"atoms": ["O", "B", "O", "C", "S", "C", "C", "C", "O", "H", "H", "H", "H", "H", "H", "H"],
 "forces": [[-2568.0, -20764.0, 9398.0], [371.0, 6331.0, -2471.0], [-538.0, -5392.0, 888.0], [1465.0, -4146.0, 4214.0], [-1661.0, 1085.0, -1976.0], [736.0, 6654.0, -7641.0], [2680.0, -3137.0, 3738.0], [9446.0, -16780.0, -2590.0], [-252.0, 168.0, -792.0], [5313.0, 18236.0, -7121.0], [-2373.0, 2666.0, -1217.0], [-153.0, -3473.0, 4026.0], [-975.0, 129.0, 442.0], [-1348.0, 967.0, -742.0], [-1981.0, 1144.0, 3071.0], [-8162.0, 16314.0, -1227.0]],
 "positions": [[-0.42, 2.198, -0.408], [0.691, 1.548, 0.365], [1.869, 2.45, 0.528], [0.65, 0.186, 1.02], [1.966, -0.253, 2.084], [-0.493, -0.853, 1.042], [-0.43, -1.453, -0.404], [-0.983, -0.994, -1.623], [-1.633, -2.019, -0.852], [-0.227, 2.888, -0.684], [2.585, 1.746, 0.959], [-0.733, -1.449, 1.772], [-1.314, -0.169, 0.878], [0.472, -2.172, -0.375], [-0.375, -1.391, -2.673], [-1.336, -0.237, -1.674]]}

N#CCN(C=O)COc1ccccc1:

Energy above the relaxed shape: 670 meV

{"atoms": ["N", "C", "C", "N", "C", "O", "C", "O", "C", "C", "C", "C", "C", "C", "H", "H", "H", "H", "H", "H", "H", "H", "H", "H"],
 "forces": [[2643.0, -234.0, -582.0], [-3193.0, 272.0, 583.0], [126.0, 879.0, 785.0], [351.0, 1619.0, 1069.0], [467.0, 125.0, -2879.0], [-231.0, -964.0, 1605.0], [-2997.0, -293.0, 400.0], [2046.0, 307.0, 1046.0], [-1725.0, -983.0, -4243.0], [-1883.0, 870.0, 4935.0], [1601.0, -395.0, -4319.0], [-465.0, 317.0, 1720.0], [153.0, -37.0, 163.0], [-303.0, 32.0, 624.0], [10.0, 25.0, -333.0], [314.0, -1390.0, -284.0], [39.0, 2.0, -42.0], [1128.0, -260.0, -247.0], [559.0, 148.0, -689.0], [641.0, -343.0, -1191.0], [750.0, 265.0, 1385.0], [232.0, -106.0, -98.0], [-126.0, 54.0, 302.0], [-134.0, 89.0, 287.0]],
 "positions": [[-4.303, -1.692, 1.237], [-3.163, -1.775, 0.939], [-1.78, -1.798, 0.477], [-1.574, -0.919, -0.633], [-1.231, -1.366, -1.831], [-1.014, -0.665, -2.834], [-1.61, 0.522, -0.365], [-0.849, 0.905, 0.702], [0.555, 0.968, 0.531], [1.34, 1.197, 1.582], [2.683, 1.269, 1.565], [3.303, 1.116, 0.264], [2.525, 0.881, -0.862], [1.14, 0.785, -0.753], [-1.149, -1.533, 1.335], [-1.528, -2.769, 0.166], [-1.185, -2.464, -1.881], [-2.672, 0.759, -0.045], [-1.46, 1.06, -1.272], [0.805, 1.385, 2.565], [3.271, 1.491, 2.391], [4.368, 1.235, 0.187], [2.991, 0.76, -1.839], [0.581, 0.565, -1.657]]}